## Isomers, computed (gas phase, 298.15 K)

### C9H20N2S2 (±0.2 kcal/mol)

isomer: relative enthalpy (kcal/mol)
CS[C@H]1C[C@H](NN)S[C@@H]1C(C)(C)C: 0.0
CS[C@H]1C[C@@H](NN)S[C@@H]1C(C)(C)C: 1.5
CS[C@H]1C[C@@H](NN)S[C@H]1C(C)(C)C: 2.1
CS[C@H]1C[C@H](NN)S[C@H]1C(C)(C)C: 3.0

### C6H14BN (±0.4 kcal/mol)

C=C(C)CBN(C)C: 0.0
CN(C)CBC1CC1: 43.6

### C13H16O2 (±0.2 kcal/mol)

CC(=O)C/C=C\[C@H](O)Cc1ccccc1: 0.0
CC(=O)C/C=C/[C@H](O)Cc1ccccc1: 1.2

### C14H19NO (±0.3 kcal/mol)

C=CCC/N=C(\CCc1ccccc1)OC: 0.0
C=CCC/N=C(/CCc1ccccc1)OC: 5.3

### C3H7OPS (±0.16 kcal/mol)

S[P@H]C[C@H]1CO1: 0.0
S[P@H]C[C@@H]1CO1: 0.4

### C5H6BrF3O (±0.2 kcal/mol)

FC(F)(F)[C@H]1CO[C@H](Br)C1: 0.0
FC(F)(F)[C@H]1CO[C@@H](Br)C1: 1.6

### C13H25N3O (±0.3 kcal/mol)

CC(=O)NCN(C)[C@]12CCCC[C@H]1[C@H](N)CC2: 0.0
CC(=O)NCN(C)[C@]12CCCC[C@H]1[C@@H](N)CC2: 2.9
CC(=O)NCN(C)[C@]12CCCC[C@@H]1[C@@H](N)CC2: 6.6

### C6H9FO2S (±0.2 kcal/mol)

COC(=O)[C@H]1CC[C@H](F)S1: 0.0
COC(=O)[C@H]1CC[C@@H](F)S1: 1.3